## Computed tautomers (gas phase, 298.15 K, ±1.4 to 4 kJ/mol)

tautomer A,tautomer B,ΔH (A to B) (kJ/mol),ΔG (A to B) (kJ/mol),B at equilibrium (%)
OC(CS)=NCS,O=C(CS)NCS,-61,-62,>99
OC(C=S)NCS,O=C(CS)NCS,-124,-126,>99
OC(=CS)NCS,O=C(CS)NCS,-80,-82,>99
COC(O)=CC(C)(C)C#N,COC(=O)CC(C)(C)C#N,-107,-107,>99
C=C1C=C(C(c2nnc(Br)n2C(C)=O)N(C)C)C=CN1,CC(=O)n1c(Br)nnc1C(c1ccnc(C)c1)N(C)C,-93,-94,>99
C=C1C=C(C(c2nnc(Br)n2C(=C)O)N(C)C)C=CN1,CC(=O)n1c(Br)nnc1C(c1ccnc(C)c1)N(C)C,-130,-140,>99
O=[N+]([O-])N1CCC(=C(O)O)C1,O=C(O)C1CCN([N+](=O)[O-])C1,-102,-98,>99
C=C(O)NCOC(=O)OC=CO,CC(=O)NCOC(=O)OCC=O,-139,-143,>99
CC(O)=NCOC(=O)OC=CO,CC(=O)NCOC(=O)OCC=O,-90,-90,>99
C=C(O)NCOC(=O)OCC=O,CC(=O)NCOC(=O)OCC=O,-105,-106,>99
CC(O)=NCOC(=O)OCC=O,CC(=O)NCOC(=O)OCC=O,-59,-60,>99
N#CC=C(O)c1cccc(Br)c1,N#CCC(=O)c1cccc(Br)c1,-11,-12,>99